Isomers of C4H4FN (computed, gas phase, 298.15 K, ±0.16 kcal/mol):

isomer	relative enthalpy (kcal/mol)
N#C/C=C/CF	0.0
N#C/C=C\CF	0.9